**Reaction thermochemistry, calculated (isolated molecules, 298.15 K, ±4 kJ/mol)**

reaction	type	reaction enthalpy (kJ/mol)	ΔG (kJ/mol)
CCOC1Cc2nonc2C1C(C)=O + C#N ⇌ CCOC1Cc2nonc2C1C(C)(O)C#N	addition of hydrogen cyanide to the carbonyl group	-41.6	8.7
CCOC1Cc2nonc2C1C(C)=O + C ⇌ CC + CCOC1Cc2nonc2C1C=O	exchange of groups with methane	48.1	44.7
CCOC1Cc2nonc2C1C(C)=O + [H][H] ⇌ CCOC1Cc2nonc2C1C(C)O	hydrogenation of the C=O bond	-64.5	-25.6
CCOC1Cc2nonc2C1C(C)=O + ClCl ⇌ CCOC1(Cl)Cc2nonc2C1C(C)=O + Cl	chlorination of a saturated carbon	-132.1	-127.4
CCOC1Cc2nonc2C1C(C)=O + ClCl ⇌ CCOC1Cc2nonc2C1C(=O)CCl + Cl	chlorination of a saturated carbon	-100.8	-96.8
CCOC1Cc2nonc2C1C(C)=O + O ⇌ CCOC1Cc2nonc2C1C(C)(O)O	hydration of the carbonyl group	-31.8	21.4
CCOC1Cc2nonc2C1C(C)=O + NO ⇌ CCOC1Cc2nonc2C1C(C)=NO + O	oxime formation	-44.5	-34.7
CCOC1Cc2nonc2C1C(C)=O + CN ⇌ CCOC1Cc2nonc2C1C(C)=NC + O	imine formation with methylamine	-6.8	-2.5
CCOC1NC(CCCl)CCC1C(C)(C)C ⇌ C=CC1CCC(C(C)(C)C)C(OCC)N1 + Cl	loss of hydrogen chloride	76.9	30.4
CCOC1NC(CCCl)CCC1C(C)(C)C + ClCl ⇌ CC(C)(C)C1CCC(CCCl)NC1OCCCl + Cl	chlorination of a saturated carbon	-107.4	-105.3
CCOC1NC(CCCl)CCC1C(C)(C)C + O ⇌ CCOC1NC(CCO)CCC1C(C)(C)C + Cl	exchange of chlorine for hydroxyl	44.5	44.0
CCOC1NC(CCCl)CCC1C(C)(C)C + ClCl ⇌ CC(Cl)OC1NC(CCCl)CCC1C(C)(C)C + Cl	chlorination of a saturated carbon	-132.1	-127.1
CCOC1NC(CCCl)CCC1C(C)(C)C + C ⇌ CCCl + CCOC1NC(C)CCC1C(C)(C)C	exchange of groups with methane	22.0	10.5
CCOC1NC(CCCl)CCC1C(C)(C)C + C ⇌ CCOC1NC(CC)CCC1C(C)(C)C + CCl	exchange of groups with methane	27.6	18.7
CCOC1NC(OC)C1(N)S + ClCl ⇌ COC1NC(OCCCl)C1(N)S + Cl	chlorination of a saturated carbon	-111.8	-110.1
CCOC1NC(OC)C1(N)S + C ⇌ CC + COC1NC(OC)C1(N)S	exchange of groups with methane	23.3	19.7
CCOC1NC(OC)C1(N)S + ClCl ⇌ CCOC1NC(OCCl)C1(N)S + Cl	chlorination of a saturated carbon	-129.8	-125.8
CCOC1NCC([Si](C)(C)C)C1OC(F)(F)F + C ⇌ CC + COC1NCC([Si](C)(C)C)C1OC(F)(F)F	exchange of groups with methane	28.6	26.9
CCOC1NCC([Si](C)(C)C)C1OC(F)(F)F + ClCl ⇌ C[Si](C)(C)C1CNC(OCCCl)C1OC(F)(F)F + Cl	chlorination of a saturated carbon	-114.3	-110.1
CCOC1NCC([Si](C)(C)C)C1OC(F)(F)F + ClCl ⇌ CCOC1(Cl)NCC([Si](C)(C)C)C1OC(F)(F)F + Cl	chlorination of a saturated carbon	-135.8	-129.8